Bonds broken and formed, computed (gas phase, 298.15 K, bond dissociation enthalpies in kJ/mol, ±3 kJ/mol)

Cc1ccc(CNC(=O)C(N)S(C)=O)cc1 + C -> CC(N)S(C)=O + Cc1ccc(CNC=O)cc1; broken C-C in Cc1ccc(CNC(=O)C(N)S(C)=O)cc1 355, C-H in C 438; formed C-C in CC(N)S(C)=O 344, C-H in Cc1ccc(CNC=O)cc1 394; ΔH 793 - 738 = 55 kJ/mol

N#CC(N)C(=O)NCC1CCC1 + ClCl -> N#CC(N)C(=O)NCC1CC(Cl)C1 + Cl; broken C-H in N#CC(N)C(=O)NCC1CCC1 418, Cl-Cl in ClCl 242; formed C-Cl in N#CC(N)C(=O)NCC1CC(Cl)C1 364, H-Cl in Cl 431; ΔH 660 - 795 = -135 kJ/mol

N#CC(N)C(=O)NCCO + O -> NC(O)C(=O)NCCO + C#N; broken C-C in N#CC(N)C(=O)NCCO 429, O-H in O 496; formed C-O in NC(O)C(=O)NCCO 376, C-H in C#N 528; ΔH 925 - 904 = 21 kJ/mol

N#CC(N)C(=O)NCCc1ccccc1 + Cl -> ClNCCc1ccccc1 + N#CC(N)C=O; broken N-C in N#CC(N)C(=O)NCCc1ccccc1 426, Cl-H in Cl 431; formed N-Cl in ClNCCc1ccccc1 256, C-H in N#CC(N)C=O 380; ΔH 857 - 636 = 221 kJ/mol